## Proton affinities of c1ccc(Oc2ccc[nH]2)cc1 (computed, isolated molecules, 298.15 K, ±2 kJ/mol)

ion formed	atom	proton affinity (kJ/mol)
c1ccc([OH+]c2ccc[nH]2)cc1	O	763.6